## Reaction energies, computed (gas phase, 298.15 K, ±3 kJ/mol)

reaction: reaction enthalpy (kJ/mol) | Gibbs energy of reaction (kJ/mol)
CC(=O)ON1CCCCC1=O + ClCl = CC(=O)ON1C(=O)CCCC1Cl + Cl: -127.5 | -127.1
CC(=O)ON1CCCCC1=O + ClCl = CC(=O)ON1CCC(Cl)CC1=O + Cl: -126.7 | -124.0
CC(=O)ON1CCCCC1=O + C = CC + O=CON1CCCCC1=O: 46.3 | 44.9
C=Cc1cocc1C(=O)OC + BrBr = COC(=O)c1cocc1C(Br)CBr: -112.8 | -62.6
C=Cc1cocc1C(=O)OC + ClCl = C=Cc1c(C(=O)OC)coc1Cl + Cl: -110.4 | -108.3
C=Cc1cocc1C(=O)OC + O = COC(=O)c1cocc1C(C)O: -55.1 | -4.5
C=Cc1cocc1C(=O)OC + O[N+](=O)[O-] = C=Cc1coc([N+](=O)[O-])c1C(=O)OC + O: -81.4 | -75.1
O=C(O)C1CCCC(O)N1 + CN = CNC(=O)C1CCCC(O)N1 + O: -35.7 | -35.5
O=C(O)C1CCCC(O)N1 = O=C(O)C1CCC=CN1 + O: 46.2 | -3.2
O=C(O)C1CCCC(O)N1 + C = CC1CCCC(O)N1 + O=CO: 31.1 | 21.2
O=C(O)C1CCCC(O)N1 + ClCl = O=C(O)C1CC(Cl)CC(O)N1 + Cl: -126.9 | -125.9